Calculated proton affinities (isolated molecules, 298.15 K, from a machine-learned potential, ±2 kJ/mol)

Cc1ccc(O)nc1

ion formed,atom,proton affinity (kJ/mol)
Cc1ccc(O)[nH+]c1,N,926
Cc1ccc([OH2+])nc1,O,748

Sc1nccnn1

ion formed,atom,proton affinity (kJ/mol)
Sc1nccn[nH+]1,N,879
Sc1ncc[nH+]n1,N,865
Sc1nncc[nH+]1,N,835
[SH2+]c1nccnn1,S,734

COc1ccc(CCCN)cc1

ion formed,atom,proton affinity (kJ/mol)
COc1ccc(CCC[NH3+])cc1,N,963
C[OH+]c1ccc(CCCN)cc1,O,807

C#CCCc1cccc(O)c1

ion formed,atom,proton affinity (kJ/mol)
C#CCCc1cccc([OH2+])c1,O,758

C=Cc1nc(O)c[nH]1

ion formed,atom,proton affinity (kJ/mol)
C=Cc1[nH]cc(O)[nH+]1,N,942
C=Cc1nc([OH2+])c[nH]1,O,752

CSc1cc(C(N)=O)ccn1

ion formed,atom,proton affinity (kJ/mol)
CSc1cc(C(N)=O)cc[nH+]1,N,929
CSc1cc(C(N)=[OH+])ccn1,O,870
C[SH+]c1cc(C(N)=O)ccn1,S,829

CCOc1ccccc1C(O)C(CO)c1ccccc1

ion formed,atom,proton affinity (kJ/mol)
CCOc1ccccc1C([OH2+])C(CO)c1ccccc1,O,928
CC[OH+]c1ccccc1C(O)C(CO)c1ccccc1,O,885